A relaxed molecule, calculated positions (Å). Atoms in the order of the SMILES, hydrogens last

**O=[N+]([O-])c1ccc(-c2cc([C@H]3CO3)no2)cc1**

atom x y z
O1 -2.923 0.153 4.782
N2 -2.349 -0.840 4.360
O3 -2.353 -1.934 4.903
C4 -1.599 -0.708 3.105
C5 -0.963 -1.825 2.585
C6 -0.252 -1.694 1.401
C7 -0.184 -0.458 0.754
C8 0.562 -0.318 -0.492
C9 0.760 0.718 -1.350
C10 1.592 0.162 -2.356
C11 2.117 0.819 -3.565
C12 1.249 1.680 -4.372
O13 2.218 2.242 -3.488
N14 1.875 -1.095 -2.120
O15 1.217 -1.409 -0.937
C16 -0.834 0.650 1.304
C17 -1.548 0.531 2.485
H18 -1.030 -2.767 3.105
H19 0.251 -2.549 0.977
H20 0.399 1.727 -1.284
H21 2.949 0.318 -4.041
H22 0.218 1.815 -4.067
H23 1.461 1.801 -5.426
H24 -0.778 1.610 0.811
H25 -2.057 1.371 2.928